# Tautomeric equilibria (computed, isolated molecules, 298.15 K, ±0.014 to 0.04 eV)

tautomer A,tautomer B,ΔH (A to B) (eV),ΔG (A to B) (eV),B at equilibrium (%)
OC=CC(CCBr)=C(O)O,O=CCC(CCBr)C(=O)O,-1.152,-1.183,>99
O=CCC(CCBr)=C(O)O,O=CCC(CCBr)C(=O)O,-0.890,-0.900,>99
O=C(O)C(C=CO)CCBr,O=CCC(CCBr)C(=O)O,-0.433,-0.393,>99
CC(C)(C)c1ccc2cccc(C(=N)O)c2c1,CC(C)(C)c1ccc2cccc(C(N)=O)c2c1,-0.508,-0.521,>99
C=C(O)OCC(O)=Nc1cccc(CO)c1,CC(=O)OCC(=O)Nc1cccc(CO)c1,-1.601,-1.715,>99
CC(=O)OCC(O)=Nc1cccc(CO)c1,CC(=O)OCC(=O)Nc1cccc(CO)c1,-0.541,-0.578,>99
CC(=O)OC=C(O)Nc1cccc(CO)c1,CC(=O)OCC(=O)Nc1cccc(CO)c1,-1.105,-1.101,>99
C=C(O)OC=C(O)Nc1cccc(CO)c1,CC(=O)OCC(=O)Nc1cccc(CO)c1,-2.205,-2.234,>99
CN(C)C1CC=C(O)C(Br)C1,CN(C)C1CCC(=O)C(Br)C1,-0.340,-0.341,>99
CN(C)C1CCC(O)=C(Br)C1,CN(C)C1CCC(=O)C(Br)C1,-0.247,-0.246,>99
OC(OC1Cc2ncnc(Br)c2CO1)=c1ccc2c(c1)NCC=2,O=C(OC1Cc2ncnc(Br)c2CO1)c1ccc2c(c1)NCC2,-1.691,-1.686,>99
O=C(OC1Cc2ncnc(Br)c2CO1)C1C=CC2=CCNC2=C1,O=C(OC1Cc2ncnc(Br)c2CO1)c1ccc2c(c1)NCC2,-1.179,-1.176,>99
O=S(=O)(N=c1cc2cn[nH]cc-2nn1)c1ccnnn1,O=S(=O)(Nc1cc2cnncc2nn1)c1ccnnn1,-0.634,-0.644,>99
O=S(=O)(N=c1cc2cnncc2n[nH]1)c1ccnnn1,O=S(=O)(Nc1cc2cnncc2nn1)c1ccnnn1,-0.075,-0.092,97
CSC1CC(=[N+]([O-])O)CO1,CSC1CC([N+](=O)[O-])CO1,-0.592,-0.569,>99
CCC(O)=Nc1cccc(C=O)c1,CCC(=O)Nc1cccc(C=O)c1,-0.460,-0.482,>99
CC=C(O)Nc1cccc(C=O)c1,CCC(=O)Nc1cccc(C=O)c1,-1.027,-1.048,>99
C=CC(N=C(O)c1ccccc1)=[N+]([O-])O,C=CC(NC(=O)c1ccccc1)[N+](=O)[O-],-0.494,-0.531,>99
C=CC(N=C(O)c1ccccc1)[N+](=O)[O-],C=CC(NC(=O)c1ccccc1)[N+](=O)[O-],-0.529,-0.555,>99
C=CC(NC(=O)c1ccccc1)=[N+]([O-])O,C=CC(NC(=O)c1ccccc1)[N+](=O)[O-],-0.445,-0.448,>99
NCN=C(O)CN,NCNC(=O)CN,-0.580,-0.586,>99
NC=C(O)NCN,NCNC(=O)CN,-1.099,-1.119,>99
N=CC(O)NCN,NCNC(=O)CN,-1.064,-1.077,>99
C=CCNCC=S,C=CCNC=CS,-0.388,-0.380,>99